Proton affinities, computed (isolated molecules, 298.15 K, ±0.02 eV)

Oc1cccc(C2CC2)n1

| ion formed | atom | proton affinity (eV) |
| --- | --- | --- |
| Oc1cccc(C2CC2)[nH+]1 | N | 9.673 |
| [OH2+]c1cccc(C2CC2)n1 | O | 7.833 |

CC(=N)CF

| ion formed | atom | proton affinity (eV) |
| --- | --- | --- |
| CC(=[NH2+])CF | N | 9.488 |